Tautomeric equilibria (computed, isolated molecules, 298.15 K, machine-learned potential, ±0.018 eV)

tautomer A: tautomer B, ΔH (A to B) (eV), ΔG (A to B) (eV)
CC(C)C(=O)C(O)CP(C)C: CC(C)C(O)C(=O)CP(C)C, -0.144, -0.125
CC(C)C(O)C(O)=CP(C)C: CC(C)C(O)C(=O)CP(C)C, -0.408, -0.382
CC(C)C(O)=C(O)CP(C)C: CC(C)C(O)C(=O)CP(C)C, -0.414, -0.386
CC(C)=C(O)C(O)CP(C)C: CC(C)C(O)C(=O)CP(C)C, -0.526, -0.486
O=CC=CCC(=O)CF: O=CCC=CC(=O)CF, 0.093, 0.109
O=CC=CC=C(O)CF: O=CCC=CC(=O)CF, -0.042, -0.061
O=CC=CCC(O)=CF: O=CCC=CC(=O)CF, -0.298, -0.309
OC=CC=CC(O)=CF: O=CCC=CC(=O)CF, -0.426, -0.454
Fc1c[nH]sc1=S: Fc1cnsc1S, -0.477, -0.507
FC1C=NSC1=S: Fc1cnsc1S, -0.636, -0.649
[O-][N+](O)=C1C=CC=C1: O=[N+]([O-])C1C=CC=C1, -0.032, -0.046
N#CC1=CSC(=Cc2ccccc2)N1: N#Cc1csc(Cc2ccccc2)n1, -0.795, -0.783
C=C(O)c1cocc1[N+](=O)[O-]: CC(=O)c1cocc1[N+](=O)[O-], -0.407, -0.438